## Molecules in contact (calculated, gas phase, best geometry found, against the relaxed molecules far apart, ±0.004 eV)

pair: energy gained on contact (eV), closest contact
CCCCC=O with phenol (Oc1ccccc1): 0.331, O···H 1.88 Å